# Calculated geometry (isolated molecules, Å, at the energy minimum)

21
C7H12ClN
H 1.1401 0.1050 1.7495
H -1.0367 0.6855 2.6571
H -1.4598 -0.1585 -0.9191
C -0.4832 0.1073 -1.3221
N -0.4796 1.5441 -1.6082
C 0.3745 0.4486 1.0508
H -1.8010 -3.4139 2.0190
H 0.2646 1.7645 -2.2580
C -1.5748 -2.3814 1.9198
C 0.5834 -0.2530 -0.2930
H -0.3318 -0.5076 -2.2125
H 0.5353 -1.3335 -0.1374
Cl 2.4092 -0.6849 -2.3199
C 1.9829 0.0994 -0.7666
C -1.3296 -1.2051 1.8193
H -1.3379 1.8045 -2.0737
H 2.0877 1.1705 -0.9219
H -1.7716 0.6980 1.0720
C -1.0035 0.2129 1.6750
H 0.5023 1.5232 0.9176
H 2.7295 -0.2255 -0.0476

Structure: C#CCC[C@@H](CN)CCl